Bond strengths, calculated (gas phase, 298.15 K, ±0.5 kcal/mol):

Oc1cncc(S)c1:

| bond | radicals formed | bond dissociation enthalpy (kcal/mol) |
| --- | --- | --- |
| C-O | hydroxyl radical, [OH] + Sc1c[c]cnc1 | 111.3 |
| C-S | Oc1c[c]cnc1 + sulfanyl radical, [SH] | 87.7 |
| O-H | [O]c1cncc(S)c1 + hydrogen atom, [H] | 88.6 |
| C-H | Oc1[c]ncc(S)c1 + hydrogen atom, [H] | 106.9 |
| C-H | Oc1cn[c]c(S)c1 + hydrogen atom, [H] | 108.2 |
| S-H | Oc1cncc([S])c1 + hydrogen atom, [H] | 81.0 |
| C-H | Oc1[c]c(S)cnc1 + hydrogen atom, [H] | 113.9 |

NC(=O)c1ncc[nH]1:

| bond | radicals formed | bond dissociation enthalpy (kcal/mol) |
| --- | --- | --- |
| C-N | amino radical, [NH2] + O=[C]c1ncc[nH]1 | 105.7 |
| C-C | N[C]=O + [c]1ncc[nH]1 | 111.8 |
| N-H | [NH]C(=O)c1ncc[nH]1 + hydrogen atom, [H] | 116.1 |
| C-H | NC(=O)c1n[c]c[nH]1 + hydrogen atom, [H] | 117.9 |
| C-H | NC(=O)c1nc[c][nH]1 + hydrogen atom, [H] | 120.8 |
| N-H | NC(=O)C1=NC=C[N]1 + hydrogen atom, [H] | 103.0 |

CC(=O)NC(F)C[Si](C)(C)C:

| bond | radicals formed | bond dissociation enthalpy (kcal/mol) |
| --- | --- | --- |
| C-C | methyl radical, [CH3] + C[Si](C)(C)CC(F)N[C]=O | 89.0 |
| C-N | acetyl radical, C[C]=O + C[Si](C)(C)CC([NH])F | 95.8 |
| C-N | CC([NH])=O + C[Si](C)(C)C[CH]F | 100.0 |
| C-F | CC(=O)N[CH]C[Si](C)(C)C + fluorine atom, [F] | 111.0 |
| C-C | CC(=O)N[CH]F + [CH2][Si](C)(C)C | 90.3 |
| C-Si | [CH2]C(F)NC(C)=O + C[Si](C)C | 93.1 |
| C-Si | CC(=O)NC(F)C[Si](C)C + methyl radical, [CH3] | 93.9 |
| C-H | [CH2]C(=O)NC(F)C[Si](C)(C)C + hydrogen atom, [H] | 98.8 |
| N-H | CC(=O)[N]C(F)C[Si](C)(C)C + hydrogen atom, [H] | 109.7 |
| C-H | CC(=O)N[C](F)C[Si](C)(C)C + hydrogen atom, [H] | 97.4 |
| C-H | CC(=O)NC(F)[CH][Si](C)(C)C + hydrogen atom, [H] | 99.2 |
| C-H | [CH2][Si](C)(C)CC(F)NC(C)=O + hydrogen atom, [H] | 101.3 |